**Isomers, computed (gas phase, 298.15 K)**

C7H7ClN4O2 (±0.03 eV):

isomer: relative enthalpy (eV)
C#COC[C@@](Cl)(C(N)=O)c1nc[nH]n1: 1.303
CC(=O)NCC(=O)c1nncnc1Cl: 0.000

C6H6O3 (±0.018 eV):

C#CC(=O)C(=O)CCO: 2.617
O=C(O)C1C=COC=C1: 0.810
O=C/C=C/C=C/C(=O)O: 0.699
C#CC(=O)C(=O)COC: 3.249
C#C[C@@H]1O[C@@H]1CC(=O)O: 2.530
Cc1ccc(C(=O)O)o1: 0.000
O=C=C(C=O)C[C@@H]1CO1: 2.281
C#CC(=O)COC(C)=O: 1.926
C#C[C@@H]1C[C@@H](O)C(=O)O1: 1.878
O=C(O)Cc1ccco1 (2-carboxymethylfuran): 0.216
C#C[C@@H]1O[C@H]1C(=O)OC: 3.143
C#CCC(=O)CC(=O)O: 1.421

C5H6F3NO2S (±0.01 eV):

ON[C@@]12O[C@@H]1SC[C@H]2C(F)(F)F: 0.067
ON[C@@]12O[C@@H]1SC[C@@H]2C(F)(F)F: 0.000

C8H14BrNO2 (±0.01 eV):

COC(=O)CCCN[C@@H]1C[C@H]1Br: 0.000
COC(=O)CCCN[C@@H]1C[C@@H]1Br: 0.029